# Calculated heats of reaction (gas phase, 298.15 K, machine-learned potential, ±3 kJ/mol)

| reaction | ΔH (kJ/mol) |
| --- | --- |
| NC(=O)CNCCO → NC(=O)CNCC=O + hydrogen ([H][H]) | 78 |
| CCNC(=O)C(N)c1ccccc1 + water (O) → ethylamine (CCN) + NC(C(=O)O)c1ccccc1 | 40 |
| CC#CNC(N)=O + chlorine (ClCl) → NC(=O)NC#CCCl + hydrogen chloride (Cl) | -104 |
| C#CC(N)(O)CS(C)=O + chlorine (ClCl) → C#CC(N)(O)C(Cl)S(C)=O + hydrogen chloride (Cl) | -110 |